Enthalpies of isomers (calculated, isolated molecules, 298.15 K):

**C7H13N (±0.18 kcal/mol)**

isomer	relative enthalpy (kcal/mol)
C=CC/C=N\CCC	3.4
C=CC/C=N/CCC	0.0

**C16H31N3OS (±0.3 kcal/mol)**

isomer	relative enthalpy (kcal/mol)
CS[C@H]1CC[C@H](NC[C@@]23CCCC[C@H]2CNCO3)CNC1	6.4
CS[C@H]1CC[C@H](NC[C@]23CCCC[C@H]2CNCO3)CNC1	0.0
CS[C@H]1CC[C@H](NC[C@@]23CCCC[C@@H]2CNCO3)CNC1	4.5
CS[C@H]1CC[C@H](NC[C@]23CCCC[C@@H]2CNCO3)CNC1	5.3

**C6H11F2N (±0.19 kcal/mol)**

isomer	relative enthalpy (kcal/mol)
N[C@H]1CCC[C@@H]1C(F)F	0.0
N[C@H]1CCC[C@H]1C(F)F	0.5

**C6H9N3O (±0.2 kcal/mol)**

isomer	relative enthalpy (kcal/mol)
C=C[C@H]1CO[C@H](N=[N+]=[N-])C1	0.0
C=C[C@H]1CO[C@@H](N=[N+]=[N-])C1	0.6

**C4H5BN4O5 (±0.6 kcal/mol)**

isomer	relative enthalpy (kcal/mol)
COc1nc([N+](=O)[O-])nnc1B(O)O	75.0
COC(=O)C(=O)OB(O)n1ncnn1	0.0

**C7H13F2NO (±0.2 kcal/mol)**

isomer	relative enthalpy (kcal/mol)
OC[C@H]1CCNC[C@H]1C(F)F	1.4
OC[C@H]1CCNC[C@@H]1C(F)F	0.0